Molecules relaxed and distorted: computed positions (bohr); atoms in the order of the SMILES, hydrogens last

## CS(=O)(=O)C[C@H](O)[C@H](O)CCl

0.0253 hartree higher:
22
positions
C -1.182 3.806 -2.803
S -0.277 0.808 -3.947
O -2.412 -0.873 -3.673
O 0.829 1.162 -6.390
C 2.141 -0.272 -1.861
C 1.236 -1.840 0.390
O 0.117 -4.133 -0.376
C -0.542 -0.414 2.173
O 0.402 2.017 2.770
C -1.122 -1.941 4.525
Cl 1.287 -2.122 6.272
H 0.396 5.095 -3.041
H -2.762 4.377 -3.988
H -1.737 3.684 -0.832
H 3.214 1.378 -1.267
H 3.328 -1.446 -3.068
H 2.930 -2.354 1.453
H -1.178 -3.708 -1.593
H -2.339 -0.134 1.198
H 1.584 1.819 4.143
H -1.665 -3.854 4.033
H -2.576 -1.029 5.647

Relaxed:
22
positions
C -1.182 3.806 -2.803
S -0.277 0.808 -3.947
O -2.412 -0.873 -3.673
O 0.829 1.162 -6.390
C 2.141 -0.272 -1.861
C 1.236 -1.840 0.390
O 0.117 -4.133 -0.376
C -0.542 -0.414 2.173
O 0.402 2.017 2.770
C -1.122 -1.941 4.525
Cl 1.617 -2.147 6.510
H 0.396 5.095 -3.041
H -2.762 4.377 -3.988
H -1.737 3.684 -0.832
H 3.214 1.378 -1.267
H 3.328 -1.446 -3.068
H 2.930 -2.354 1.453
H -1.178 -3.708 -1.593
H -2.339 -0.134 1.198
H 1.584 1.819 4.143
H -1.665 -3.854 4.033
H -2.576 -1.029 5.647

## CC(=O)OC[C@H](CC=O)C(C)=O

0.4203 hartree higher:
24
positions
C -0.813 4.639 -5.151
C 1.138 3.431 -3.114
O 3.050 2.010 -3.746
O -0.505 3.445 -0.998
C 0.482 1.830 1.041
C -0.378 -0.653 1.353
C -2.935 -1.212 1.240
C -3.694 -3.531 0.905
O -2.030 -5.823 0.523
C 1.536 -1.990 2.960
C 3.504 -3.036 2.286
O 0.288 -2.177 5.129
H -0.932 6.518 -4.839
H -2.240 3.661 -5.669
H 0.764 4.636 -6.809
H 2.521 1.988 1.167
H -0.473 3.000 3.143
H 0.624 -1.521 -0.588
H -3.589 -0.804 3.362
H -3.862 0.217 0.099
H -5.925 -4.101 1.275
H 5.040 -3.888 4.102
H 3.288 -5.401 1.214
H 4.827 -2.087 1.148

Relaxed:
24
positions
C -0.349 4.765 -5.188
C 0.891 3.299 -3.107
O 2.855 2.165 -3.271
O -0.504 3.395 -0.971
C 0.526 2.033 1.136
C -0.159 -0.761 1.000
C -2.983 -1.161 1.291
C -3.723 -3.875 0.944
O -2.225 -5.555 0.557
C 1.283 -2.082 3.115
C 3.713 -3.346 2.391
O 0.491 -2.021 5.263
H -0.723 6.686 -4.565
H -2.153 3.896 -5.654
H 0.869 4.767 -6.836
H 2.566 2.293 1.167
H -0.309 2.895 2.803
H 0.493 -1.504 -0.806
H -3.595 -0.585 3.179
H -4.050 -0.011 -0.054
H -5.762 -4.291 1.073
H 4.752 -3.916 4.065
H 3.249 -4.996 1.246
H 4.848 -2.089 1.217